## Enthalpies of homolysis of CC(=O)C(=O)CCCl (calculated, isolated molecules, 298.15 K, from a machine-learned potential, ±0.5 kcal/mol)

bond: radicals formed | enthalpy of homolysis (kcal/mol)
C-H: CC(=O)C(=O)C[CH]Cl + hydrogen atom, [H] | 97.6
C-H: [CH2]C(=O)C(=O)CCCl + hydrogen atom, [H] | 95.1
C-H: CC(=O)C(=O)[CH]CCl + hydrogen atom, [H] | 91.7
C-C: methyl radical, [CH3] + O=[C]C(=O)CCCl | 85.4
C-Cl: [CH2]CC(=O)C(C)=O + chlorine atom, [Cl] | 83.7
C-C: CC(=O)[C]=O + [CH2]CCl | 83.0
C-C: [CH2]C(=O)C(C)=O + [CH2]Cl | 80.9
C-C: acetyl radical, C[C]=O + O=[C]CCCl | 73.8